Calculated geometry (isolated molecules, Å, at the energy minimum)

CC(=O)N1CCC[C@H](NCc2cccc(/C=N/O)c2)C1, C15H21N3O2:

Rotational constants (GHz): 0.481, 0.186, 0.174

41
CC(=O)N1CCC[C@H](NCc2cccc(/C=N/O)c2)C1 C15H21N3O2
H -2.87 -2.52 -0.84
C -0.70 0.27 0.95
H 0.85 -2.36 -3.41
H 1.95 1.71 -0.85
H -3.37 -0.11 2.93
H 0.53 -0.13 -4.44
H -0.51 -0.07 -0.06
C 0.39 -0.20 1.91
H 1.72 -2.54 -1.10
N 0.59 2.43 -4.46
O 0.51 3.79 -4.77
H 0.14 3.78 -5.66
H 2.43 -1.58 0.89
C 0.92 -0.22 -3.44
C -1.36 -0.16 3.74
N 1.69 0.32 1.52
C -2.17 -1.76 -0.49
H -1.40 -1.25 3.82
C -2.39 0.28 2.71
H 0.39 -1.31 1.90
H -1.18 -2.21 -0.38
H -2.44 1.37 2.68
C 1.23 0.93 -2.71
C 1.73 0.82 -1.42
C 1.91 -0.43 -0.82
N -2.00 -0.19 1.39
C 2.43 -0.52 0.59
H 0.79 -0.11 4.03
H 1.33 3.14 -2.68
H 2.25 0.46 2.35
H -1.61 0.25 4.71
C 0.04 0.27 3.32
C -2.69 -1.23 0.82
C 1.06 2.27 -3.28
C 1.10 -1.47 -2.85
C 1.59 -1.57 -1.55
H -0.69 1.36 0.94
O -3.68 -1.71 1.35
H 3.47 -0.18 0.60
H 0.11 1.36 3.33
H -2.09 -0.98 -1.24

CC(=O)N1CCC[C@H](NCc2cccc(/C=N\O)c2)C1, C15H21N3O2:

Rotational constants (GHz): 0.497, 0.186, 0.178

41
CC(=O)N1CCC[C@H](NCc2cccc(/C=N\O)c2)C1 C15H21N3O2
H -1.61 3.78 5.11
H -2.90 0.81 3.11
C -0.46 3.34 0.17
H -2.85 0.38 -1.94
H 1.10 -4.42 0.41
C -2.00 1.12 0.74
H -2.59 0.24 0.95
H 1.97 -3.59 -1.75
C 2.15 -3.01 -0.84
C -0.31 -1.44 -0.68
O 3.98 -1.15 -0.02
H 2.74 0.95 -1.97
C -1.51 1.29 -0.55
H -0.58 -3.51 -1.14
C 1.09 -3.34 0.20
H -1.19 0.51 -2.50
N 2.09 -1.60 -1.18
C 3.02 -0.75 -0.65
H -1.96 -1.75 -1.83
H -0.73 3.89 2.22
H 3.68 1.24 -0.49
N -1.65 -1.09 -1.13
C -0.73 2.41 -0.83
C 2.82 0.73 -0.90
C 0.80 -1.18 -1.71
H 0.59 -1.75 -2.62
C -0.95 3.17 1.46
C -2.32 1.73 3.06
H -0.33 2.55 -1.82
N -2.28 2.31 4.20
O -1.54 3.49 4.20
C -1.81 0.28 -1.63
H 0.15 4.21 -0.05
H -1.04 -3.08 0.50
H 1.92 1.10 -0.41
H 3.15 -3.22 -0.48
C -1.74 2.05 1.75
H 1.35 -2.83 1.13
C -0.29 -2.91 -0.27
H -0.08 -0.83 0.20
H 0.84 -0.13 -1.98

CC(=O)N1CCCC[C@]1(C)/C=N/c1cccc(C(C)(C)C)c1, C19H28N2O:

Rotational constants (GHz): 0.516, 0.152, 0.128

50
CC(=O)N1CCCC[C@]1(C)/C=N/c1cccc(C(C)(C)C)c1 C19H28N2O
N -1.18 0.41 -1.28
H -4.34 0.85 2.91
C -3.15 -0.59 4.55
H 4.41 -0.14 -1.99
C -3.67 0.75 2.07
H -4.17 -0.90 4.29
H -3.17 0.46 4.83
H -0.43 -0.20 -3.67
H -4.87 2.05 0.84
H 1.23 -0.60 -4.15
H -0.84 -0.79 1.03
C 1.20 1.84 -2.76
C -0.77 -0.46 3.87
C 2.33 -1.11 -0.82
C 3.53 0.15 -2.55
C -3.98 1.43 0.89
H 3.82 2.23 -2.13
C 0.53 -0.54 -3.31
H 4.34 -0.93 -0.03
C 1.05 0.40 -2.24
C 3.65 1.59 -3.00
C -2.54 -0.06 2.15
H -3.40 1.83 -1.15
H 0.49 0.82 -0.13
C 0.07 0.52 -1.09
C -3.16 1.32 -0.23
H 2.44 3.07 -4.02
H -1.50 -2.58 2.27
C -2.18 -0.85 3.40
C -2.20 -2.35 3.07
H 3.43 -2.38 0.44
O 1.28 -1.55 -0.36
H -0.03 -0.66 3.10
H 0.41 -1.54 -2.89
H 3.47 -0.50 -3.43
C -2.01 0.54 -0.15
H -1.93 -2.93 3.95
H -3.20 -2.65 2.75
H -0.73 0.61 4.11
H 4.52 1.68 -3.65
C 2.38 2.03 -3.71
C 3.65 -1.70 -0.37
H 0.26 2.11 -3.23
H 1.34 2.51 -1.91
H 4.12 -2.24 -1.18
H -0.51 -1.02 4.77
H -2.85 -1.17 5.42
H 2.24 1.43 -4.62
C -1.72 -0.15 1.03
N 2.35 -0.06 -1.70